## Geometry and vibrations (calculated, isolated molecules, Å, at the energy minimum)

### O=CCCC(=O)c1ccc(F)cc1, C10H9FO2

Harmonic vibrations (cm^-1): 28, 43, 87, 104, 121, 159, 256, 292, 307, 323, 403, 421, 473, 493, 560, 588, 640, 667, 692, 735, 795, 831, 844, 857, 890, 956, 978, 997, 1004, 1031, 1033, 1098, 1115, 1175, 1213, 1236, 1270, 1276, 1322, 1332, 1379, 1402, 1417, 1443, 1445, 1459, 1550, 1639, 1653, 1744, 1783, 2945, 3041, 3052, 3094, 3105, 3204, 3208, 3221, 3222
Zero-point energy: 105.3 kcal/mol
Entropy at 298.15 K (vibrations below 60 cm^-1 counted as 60): 451.5 J/(mol K)
Rotational constants (GHz): 2.263, 0.357, 0.342

22
O=CCCC(=O)c1ccc(F)cc1 C10H9FO2
O 3.32 -0.25 -0.70
C 3.09 0.03 -1.85
C 1.87 0.80 -2.30
C 0.87 0.99 -1.17
C 0.19 -0.31 -0.81
O 0.35 -1.31 -1.50
C -0.70 -0.35 0.38
C -1.28 -1.57 0.74
C -2.12 -1.65 1.84
C -2.37 -0.50 2.57
F -3.18 -0.58 3.63
C -1.81 0.72 2.25
C -0.97 0.79 1.14
H 3.79 -0.26 -2.65
H 1.43 0.27 -3.14
H 2.22 1.76 -2.68
H 1.37 1.39 -0.29
H 0.10 1.71 -1.46
H -1.06 -2.44 0.14
H -2.58 -2.58 2.14
H -2.04 1.59 2.85
H -0.53 1.74 0.88

### C=CC/C=C/[C@@H]1C[C@H]1N, C8H13N

Harmonic vibrations (cm^-1): 33, 64, 97, 106, 168, 233, 295, 318, 340, 403, 448, 462, 584, 669, 785, 813, 847, 878, 905, 924, 935, 939, 963, 992, 1020, 1058, 1072, 1099, 1114, 1125, 1154, 1183, 1239, 1244, 1270, 1297, 1320, 1331, 1349, 1359, 1437, 1456, 1482, 1503, 1662, 1689, 1718, 3026, 3072, 3106, 3123, 3141, 3150, 3153, 3155, 3162, 3236, 3247, 3505, 3589
Zero-point energy: 121.6 kcal/mol
Entropy at 298.15 K (vibrations below 60 cm^-1 counted as 60): 416.0 J/(mol K)
Rotational constants (GHz): 6.456, 0.540, 0.525

22
C=CC/C=C/[C@@H]1C[C@H]1N C8H13N
C -1.15 4.02 0.90
C -0.17 3.13 0.82
C -0.23 1.74 1.40
C -0.18 0.69 0.34
C 0.78 -0.22 0.23
C 0.86 -1.29 -0.80
C -0.33 -1.69 -1.61
C 0.18 -2.61 -0.55
N 0.87 -3.79 -1.01
H -1.06 5.00 0.45
H -2.07 3.80 1.43
H 0.74 3.37 0.28
H -1.15 1.65 1.98
H 0.60 1.59 2.09
H -0.98 0.71 -0.40
H 1.59 -0.21 0.96
H 1.81 -1.39 -1.30
H -1.27 -1.19 -1.43
H -0.15 -1.98 -2.64
H -0.41 -2.67 0.36
H 1.49 -4.15 -0.29
H 0.21 -4.53 -1.22

### C=CC/C=C\[C@@H]1C[C@@H]1N, C8H13N

Harmonic vibrations (cm^-1): 24, 41, 115, 152, 207, 229, 270, 293, 406, 455, 496, 538, 601, 653, 757, 780, 840, 856, 878, 889, 936, 955, 973, 997, 1012, 1025, 1046, 1059, 1095, 1135, 1160, 1172, 1238, 1251, 1271, 1279, 1325, 1344, 1363, 1422, 1442, 1462, 1490, 1494, 1661, 1689, 1703, 3026, 3061, 3108, 3141, 3146, 3154, 3160, 3179, 3188, 3240, 3242, 3507, 3592
Zero-point energy: 121.8 kcal/mol
Entropy at 298.15 K (vibrations below 60 cm^-1 counted as 60): 408.5 J/(mol K)
Rotational constants (GHz): 2.842, 0.914, 0.830

22
C=CC/C=C\[C@@H]1C[C@@H]1N C8H13N
C -2.26 -0.43 -1.42
C -1.57 0.40 -2.20
C -0.06 0.47 -2.29
C 0.67 -0.60 -1.54
C 0.97 -0.57 -0.23
C 0.61 0.52 0.68
C 1.56 0.92 1.80
C 0.28 0.22 2.13
N 0.38 -1.14 2.57
H -1.76 -1.14 -0.77
H -3.34 -0.40 -1.41
H -2.10 1.10 -2.83
H 0.22 0.44 -3.34
H 0.25 1.46 -1.94
H 0.96 -1.48 -2.10
H 1.50 -1.40 0.21
H 0.03 1.33 0.25
H 2.46 0.33 1.89
H 1.66 1.97 2.03
H -0.51 0.84 2.55
H 0.56 -1.19 3.56
H -0.48 -1.64 2.39

### O=C(O)CCSCS, C4H8O2S2

Harmonic vibrations (cm^-1): 40, 54, 91, 145, 197, 250, 303, 317, 342, 492, 521, 614, 647, 670, 704, 733, 774, 808, 927, 961, 995, 1065, 1158, 1198, 1208, 1239, 1256, 1321, 1327, 1432, 1440, 1460, 1464, 1807, 2712, 3037, 3069, 3090, 3112, 3124, 3163, 3766
Zero-point energy: 75.8 kcal/mol
Entropy at 298.15 K (vibrations below 60 cm^-1 counted as 60): 410.3 J/(mol K)
Rotational constants (GHz): 2.050, 0.922, 0.738

16
O=C(O)CCSCS C4H8O2S2
O 0.73 0.71 1.29
C 1.42 -0.06 0.66
O 2.76 0.07 0.60
C 0.94 -1.27 -0.08
C -0.56 -1.25 -0.36
S -1.07 -0.15 -1.69
C -1.39 1.42 -0.84
S -2.56 1.37 0.53
H 2.99 0.84 1.13
H 1.52 -1.38 -0.99
H 1.18 -2.13 0.56
H -0.87 -2.24 -0.69
H -1.13 -1.01 0.53
H -0.47 1.88 -0.50
H -1.83 2.05 -1.61
H -1.64 1.15 1.47

### N=C(Cc1ccc(N)cc1)OC(F)(F)F, C9H9F3N2O

Harmonic vibrations (cm^-1): 23, 29, 50, 63, 122, 144, 197, 251, 291, 298, 363, 389, 400, 416, 427, 495, 520, 528, 557, 612, 631, 649, 653, 716, 756, 797, 832, 848, 857, 886, 898, 947, 956, 961, 973, 1035, 1085, 1093, 1146, 1201, 1207, 1231, 1244, 1260, 1277, 1302, 1312, 1343, 1359, 1404, 1472, 1474, 1564, 1634, 1659, 1678, 1748, 3052, 3096, 3169, 3170, 3185, 3187, 3502, 3570, 3674
Zero-point energy: 111.3 kcal/mol
Entropy at 298.15 K (vibrations below 60 cm^-1 counted as 60): 486.7 J/(mol K)
Rotational constants (GHz): 2.024, 0.222, 0.220

24
N=C(Cc1ccc(N)cc1)OC(F)(F)F C9H9F3N2O
N 1.88 -1.10 -0.44
C 2.01 0.14 -0.35
C 0.99 1.22 -0.08
C -0.39 0.67 0.12
C -0.84 0.32 1.39
C -2.10 -0.23 1.59
C -2.95 -0.44 0.50
N -4.24 -0.93 0.69
C -2.51 -0.09 -0.78
C -1.24 0.45 -0.96
O 3.25 0.75 -0.52
C 4.34 -0.01 -0.78
F 5.36 0.84 -0.88
F 4.24 -0.67 -1.92
F 4.62 -0.87 0.19
H 0.91 -1.35 -0.29
H 1.33 1.78 0.79
H 1.02 1.91 -0.92
H -0.19 0.47 2.25
H -2.43 -0.49 2.58
H -4.36 -1.48 1.53
H -4.64 -1.38 -0.11
H -3.15 -0.24 -1.63
H -0.92 0.71 -1.96

### O=C(CBr)SC[N+](=O)[O-], C3H4BrNO3S

Harmonic vibrations (cm^-1): 24, 30, 54, 86, 120, 238, 265, 344, 436, 474, 524, 579, 583, 689, 748, 830, 871, 909, 914, 1105, 1179, 1241, 1248, 1294, 1388, 1426, 1446, 1628, 1753, 3102, 3107, 3181, 3188
Zero-point energy: 50.0 kcal/mol
Entropy at 298.15 K (vibrations below 60 cm^-1 counted as 60): 428.4 J/(mol K)
Rotational constants (GHz): 2.832, 0.405, 0.387

13
O=C(CBr)SC[N+](=O)[O-] C3H4BrNO3S
O 0.45 0.36 -1.46
C 0.82 -0.34 -0.55
C 1.61 -1.60 -0.82
Br 2.74 -2.15 0.65
S 0.42 -0.01 1.16
C -0.70 1.33 0.85
N -2.10 0.88 0.47
O -2.28 -0.26 0.09
O -2.94 1.76 0.54
H 2.24 -1.44 -1.69
H 0.91 -2.40 -1.00
H -0.36 1.93 0.02
H -0.81 1.93 1.75